## Isomers, computed (isolated molecules, 298.15 K, ±1.5 kJ/mol)

### C15H24F3NO3S

{"isomer": "C=C(C(C)C)[C@@H]1C[C@@]2(C(F)(F)F)CCCO[C@H]2C[C@H]1S(N)(=O)=O", "relative_enthalpy_kj_per_mol": 0.0}
{"isomer": "C=C(C(C)C)[C@@H]1C[C@]2(C(F)(F)F)CCCO[C@@H]2C[C@H]1S(N)(=O)=O", "relative_enthalpy_kj_per_mol": 3.0}
{"isomer": "C=C(C(C)C)[C@@H]1C[C@@]2(C(F)(F)F)CCCO[C@H]2C[C@@H]1S(N)(=O)=O", "relative_enthalpy_kj_per_mol": 7.7}
{"isomer": "C=C(C(C)C)[C@@H]1C[C@]2(C(F)(F)F)CCCO[C@@H]2C[C@@H]1S(N)(=O)=O", "relative_enthalpy_kj_per_mol": 14.8}

### C14H25N3O3

{"isomer": "CCO[C@@H]1[C@@H](C)N[C@@](/C=N/C2CCC2)(OC)[C@H]1C(N)=O", "relative_enthalpy_kj_per_mol": 0.0}
{"isomer": "CCO[C@@H]1[C@H](C)N[C@](/C=N/C2CCC2)(OC)[C@@H]1C(N)=O", "relative_enthalpy_kj_per_mol": 13.8}
{"isomer": "CCO[C@@H]1[C@H](C)N[C@@](/C=N\\C2CCC2)(OC)[C@@H]1C(N)=O", "relative_enthalpy_kj_per_mol": 34.1}
{"isomer": "CCO[C@@H]1[C@@H](C(N)=O)[C@](/C=N\\C2CCC2)(OC)N[C@@H]1C", "relative_enthalpy_kj_per_mol": 39.3}

### C6H7BrO2

{"isomer": "COC(=O)C1=C[C@@H](Br)C1", "relative_enthalpy_kj_per_mol": 0.0}
{"isomer": "COC(=O)[C@@H]1C=C(Br)C1", "relative_enthalpy_kj_per_mol": 5.5}

### C9H11NO3

{"isomer": "CNc1cc(C)c(O)cc1C(=O)O", "relative_enthalpy_kj_per_mol": 0.0}
{"isomer": "Cc1cc(CCO)ncc1C(=O)O", "relative_enthalpy_kj_per_mol": 13.6}
{"isomer": "COC(=O)c1ccc(N)c(OC)c1", "relative_enthalpy_kj_per_mol": 70.6}
{"isomer": "C#C[C@@]12CCC[C@@H]1OCN2C(=O)O", "relative_enthalpy_kj_per_mol": 199.2}